Dissociation curves (calculated, isolated molecules, molecules kept rigid in the shapes that they have in contact, zero with the same shapes far apart, ±0.1 kcal/mol)

O=C(O)/C=C/[SiH3] and pyridine, c1ccncc1, H···N:

distance (Å): interaction energy (kcal/mol)
1.33: -3.6
1.53: -12.2
1.73: -14.0
1.93: -13.1
2.13: -11.2
2.43: -8.2
2.73: -5.9
3.23: -3.4
3.73: -2.0
4.73: -0.8
5.73: -0.3
7.73: -0.1

pyridinium, c1cc[nH+]cc1 and glyoxal, O=CC=O, H···O:

1.64: -18.1
1.84: -21.8
2.04: -22.6
2.24: -22.1
2.44: -21.0
2.74: -18.7
3.04: -16.4
3.54: -13.0
4.04: -10.3
5.04: -6.8
6.04: -4.8
8.04: -2.7

C=CCSC and hydrogen bromide, Br, S···Br:

3.21: -2.7
3.41: -5.9
3.61: -6.5
3.81: -6.1
4.01: -5.3
4.31: -4.0
4.61: -2.9
5.11: -1.6
5.61: -0.9
6.61: -0.3
7.61: -0.1
9.61: 0.0